# Conformers (computed, isolated molecules, atoms numbered as in the SMILES, hydrogens last, machine-learned potential, ±0.1 kcal/mol)

## CP(C)N1CCC[C@H]1NC(=O)Nc1cccc(O)c1

conformer: shape, ΔE (kcal/mol)
- 1: C1-P2-N4-C5 93°; C7-C8-N9-C10 -94°; C8-N9-C10-O11 12°; N9-C10-N12-C13 -175°; C10-N12-C13-C14 171°, 0.00
- 2: C1-P2-N4-C5 94°; C7-C8-N9-C10 -96°; C8-N9-C10-O11 13°; N9-C10-N12-C13 12°; C10-N12-C13-C14 127°, 0.46
- 3: C1-P2-N4-C5 53°; C7-C8-N9-C10 -157°; C8-N9-C10-O11 171°; N9-C10-N12-C13 -175°; C10-N12-C13-C14 -15°, 0.85
- 4: C1-P2-N4-C5 92°; C7-C8-N9-C10 -119°; C8-N9-C10-O11 13°; N9-C10-N12-C13 -176°; C10-N12-C13-C14 169°, 0.86
- 5: C1-P2-N4-C5 -64°; C7-C8-N9-C10 -171°; C8-N9-C10-O11 151°; N9-C10-N12-C13 178°; C10-N12-C13-C14 7°, 0.99

## CP(C)N1CCC[C@H]1Oc1cccc(C(F)F)c1CS

- 1: C1-P2-N4-C5 39°; C7-C8-O9-C10 177°; C8-O9-C10-C11 37°; C13-C14-C15-F16 -124°; C14-C18-C19-S20 -100°, 0.00
- 2: C1-P2-N4-C5 39°; C7-C8-O9-C10 170°; C8-O9-C10-C11 56°; C13-C14-C15-F16 10°; C14-C18-C19-S20 98°, 0.75
- 3: C1-P2-N4-C5 -51°; C7-C8-O9-C10 -79°; C8-O9-C10-C11 3°; C13-C14-C15-F16 -1°; C14-C18-C19-S20 105°, 2.46
- 4: C1-P2-N4-C5 -53°; C7-C8-O9-C10 -73°; C8-O9-C10-C11 -11°; C13-C14-C15-F16 -116°; C14-C18-C19-S20 100°, 3.43
- 5: C1-P2-N4-C5 -159°; C7-C8-O9-C10 -77°; C8-O9-C10-C11 0°; C13-C14-C15-F16 -9°; C14-C18-C19-S20 -87°, 5.65

## CP(C)N1CCC[C@H]2CCC[C@@H]21

- 1: C1-P2-N4-C5 -39°; P2 on N4 equatorial; C9 on C8 equatorial; C11 on C12 equatorial, 0.00
- 2: C1-P2-N4-C5 44°; P2 on N4 axial; C9 on C8 equatorial; C11 on C12 equatorial, 1.48
- 3: C1-P2-N4-C5 49°; P2 on N4 equatorial; C9 on C8 equatorial; C11 on C12 equatorial, 3.45
- 4: C1-P2-N4-C5 -149°; P2 on N4 axial; C9 on C8 equatorial; C11 on C12 equatorial, 3.53
- 5: C1-P2-N4-C5 -35°; P2 on N4 axial; C9 on C8 equatorial; C11 on C12 equatorial, 5.18